Calculated reaction enthalpies from bond strengths (isolated molecules, 298.15 K, bond dissociation enthalpies in kJ/mol, from a machine-learned potential, ±3 kJ/mol):

O=C(CBr)OCCc1ccccc1 + ClCl (chlorine) -> O=C(CBr)OCCCl + Clc1ccccc1 (chlorobenzene); broken C-C in O=C(CBr)OCCc1ccccc1 436.0, Cl-Cl in ClCl (chlorine) 242.0; formed C-Cl in O=C(CBr)OCCCl 353.3, C-Cl in Clc1ccccc1 (chlorobenzene) 405.4; ΔH 678.0 - 758.7 = -80.7 kJ/mol